## Geometry of O=C(Nc1cscc1C(=O)c1cccnc1Cl)c1ccnnn1, C14H8ClN5O2S, calculated (isolated molecules, Å, at the energy minimum)

31
C14H8ClN5O2S
C 2.1485 -1.9467 0.6035
H 0.4616 -0.8362 0.8899
C 0.2099 0.6448 -1.2499
C -1.9878 1.8801 -0.8782
C -0.9351 0.9332 -0.3828
O -1.0291 0.4784 0.7465
C 0.4340 1.2653 -2.4557
H -4.6977 4.2458 -2.1246
N 0.5261 -2.7403 3.7879
C 1.8860 -2.5900 1.9372
H 3.0831 -0.9820 -1.9310
Cl -2.7704 0.0606 -2.7221
N -3.8013 2.4161 -2.3633
C -3.1384 3.9732 -0.6643
H -3.2919 4.9280 -0.1848
H 2.9958 -4.8111 4.1642
N 1.2245 -1.0285 0.2467
H 3.6263 -3.8477 1.8695
N 0.8019 -2.2040 2.6115
C 2.4062 -4.0590 3.6604
O 3.1262 -2.2670 -0.0513
C -2.8604 1.5986 -1.9317
C 2.7535 -3.5466 2.4278
H -0.1860 2.0079 -2.9298
C 1.2511 -0.2965 -0.9365
H -1.5258 3.3364 0.6185
N 1.3119 -3.6589 4.3189
S 1.8548 0.7201 -3.1963
C 2.2074 -0.3609 -1.9149
C -3.9258 3.5924 -1.7413
C -2.1592 3.0949 -0.2239

Rotational constants (GHz): 0.389, 0.122, 0.103